**Proton affinities (computed, gas phase, 298.15 K, from a machine-learned potential, ±0.5 kcal/mol)**

CP(C)C(O)C(O)C[SiH3]:

ion formed                 atom  proton affinity (kcal/mol)
C[PH+](C)C(O)C(O)C[SiH3]   P     229.2
CP(C)C(O)C([OH2+])C[SiH3]  O     201.2
CP(C)C([OH2+])C(O)C[SiH3]  O     198.6

CP(C)CC(O)C(O)S(C)(=O)=O:

ion formed                     atom  proton affinity (kcal/mol)
C[PH+](C)CC(O)C(O)S(C)(=O)=O   P     232.5
CP(C)CC(O)C(O)S(C)(=O)=[OH+]   O     205.1
CP(C)CC([OH2+])C(O)S(C)(=O)=O  O     203.5

CP(C)CC(O)C(O)c1ccc(Cl)cc1:

ion formed                       atom  proton affinity (kcal/mol)
C[PH+](C)CC(O)C(O)c1ccc(Cl)cc1   P     233.6
CP(C)CC([OH2+])C(O)c1ccc(Cl)cc1  O     205.4

CS(=O)(=O)C(O)C(O)CCl:

ion formed                  atom  proton affinity (kcal/mol)
CS(=O)(=[OH+])C(O)C(O)CCl   O     196.0
CS(=O)(=O)C(O)C([OH2+])CCl  O     192.7
CS(=O)(=O)C([OH2+])C(O)CCl  O     182.6